**Reaction energies (calculated, isolated molecules, 298.15 K, ±3 kJ/mol)**

reaction,type,reaction enthalpy (kJ/mol)
CC(CC(F)(F)F)C(=O)O + CO = COC(=O)C(C)CC(F)(F)F + O,esterification with methanol,-22.5
COC(=O)N1CC(NC(C)=O)CC1=O + ClCl = CC(=O)NC1CC(=O)N(C(=O)OCCl)C1 + Cl,chlorination of a saturated carbon,-115.6
OCCC1C=CCOO1 = C=CC1C=CCOO1 + O,loss of water,47.0
N#Cc1cc2cccc(Br)c2[nH]1 + O[N+](=O)[O-] = N#Cc1cc2c([N+](=O)[O-])ccc(Br)c2[nH]1 + O,nitration of the aromatic ring with nitric acid,-120.3
OB(O)C1=CC(C(F)(F)F)C1 + Br = OB(O)C1CC(C(F)(F)F)C1Br,addition of hydrogen bromide to the C=C bond,-77.3
CC(C)(C)c1cccc(C=CCC2CC2)c1 + Br = CC(C)(C)c1cccc(C(Br)CCC2CC2)c1,addition of hydrogen bromide to the C=C bond,-64.6